# Calculated geometry and vibrations (gas phase, Å, at the energy minimum)

## C=CN1CCCN[C@H]1C(=O)Nc1ccc(B(O)O)cc1N(C)C, C15H23BN4O3

46
C=CN1CCCN[C@H]1C(=O)Nc1ccc(B(O)O)cc1N(C)C C15H23BN4O3
C 0.93 1.18 1.58
C 0.87 1.61 2.90
H -1.12 -0.78 4.21
H -1.39 1.64 -3.27
H -1.07 -1.55 1.86
H -1.81 0.75 -1.81
H 0.64 0.41 -0.75
H 3.65 1.31 1.16
O -1.08 -2.17 -0.27
N -0.11 0.07 -2.80
H -1.63 -4.03 -3.62
H 0.96 -3.77 -1.98
H 2.58 3.49 1.59
C 0.20 0.04 1.20
C -1.46 0.64 -2.84
C -0.53 -0.67 2.16
B 0.04 1.41 5.36
N 0.24 -0.29 -0.15
H 1.43 2.50 3.17
H 0.92 3.74 0.99
C -0.40 -1.31 -0.79
O -0.63 0.64 6.25
C 0.18 -4.21 -2.58
N 1.68 1.85 0.57
H 3.41 1.61 -0.58
C 1.88 3.27 0.78
C -0.85 -3.51 -3.07
C 2.96 1.19 0.32
C 0.13 0.93 3.87
C -0.55 -0.22 3.47
H 2.80 0.12 0.15
H -3.45 0.18 -3.56
H 1.05 3.08 5.14
H 0.87 -1.72 -2.46
O 0.61 2.57 5.82
N -1.06 -2.14 -3.04
H -0.62 1.03 7.13
H 0.28 0.07 -3.73
H 0.23 -5.27 -2.78
C -2.44 -0.23 -3.62
H -2.15 -0.25 -4.68
H -3.01 -2.32 -3.71
C -2.43 -1.65 -3.07
H -2.87 -1.67 -2.07
C -0.13 -1.30 -2.32
H 2.28 3.70 -0.13

Vibrational wavenumbers, cm⁻¹: 19, 23, 25, 56, 62, 72, 94, 111, 122, 126, 131, 154, 183, 205, 223, 248, 257, 270, 289, 297, 313, 350, 359, 376, 385, 419, 421, 452, 476, 492, 506, 524, 533, 542, 549, 552, 604, 612, 627, 680, 690, 701, 752, 770, 800, 802, 805, 824, 859, 873, 880, 889, 895, 923, 940, 978, 983, 987, 1000, 1001, 1027, 1032, 1051, 1075, 1078, 1120, 1122, 1142, 1144, 1167, 1183, 1190, 1196, 1204, 1230, 1242, 1246, 1261, 1293, 1305, 1320, 1333, 1342, 1353, 1363, 1373, 1387, 1389, 1398, 1402, 1433, 1443, 1451, 1472, 1473, 1480, 1490, 1492, 1499, 1502, 1508, 1513, 1516, 1530, 1567, 1622, 1650, 1684, 1760, 2964, 2977, 2996, 3030, 3036, 3061, 3080, 3082, 3089, 3093, 3101, 3132, 3134, 3158, 3162, 3174, 3196, 3248, 3262, 3509, 3519, 3863, 3899
Zero-point energy: 10.533 eV
Entropy at 298.15 K (vibrations below 60 cm^-1 counted as 60): 656.4 J/(mol K)
Rotational constants (GHz): 0.479, 0.127, 0.115

## C=CN1CCCN[C@H]1NCCO, C8H17N3O

29
C=CN1CCCN[C@H]1NCCO C8H17N3O
H -1.01 -1.25 1.31
H -0.08 0.55 3.10
H -0.55 -1.79 -1.24
H -1.86 -0.40 -3.32
C 1.29 1.06 1.52
H 1.43 -0.80 -0.18
H -2.20 2.93 1.15
H 0.38 -1.88 3.09
H -0.05 0.91 -2.25
C 0.78 -1.26 2.29
C -1.23 2.48 1.28
H -0.47 -0.14 -4.41
C 0.38 -0.57 0.03
C -0.86 1.49 0.46
N 0.38 0.85 0.40
H 1.07 -0.43 -2.52
H 1.78 -1.64 2.05
N -0.04 -1.46 1.09
C 0.89 0.20 2.72
N -0.47 -0.79 -1.11
H -0.60 2.88 2.06
H -1.55 1.12 -0.28
C 0.02 -0.18 -2.33
H 2.29 0.77 1.18
H 1.33 2.12 1.76
O -0.63 -2.05 -3.61
H 1.62 0.31 3.52
H -1.24 -2.39 -4.26
C -0.81 -0.64 -3.50

Vibrational wavenumbers, cm⁻¹: 45, 74, 95, 124, 153, 186, 207, 243, 278, 297, 317, 385, 412, 448, 466, 499, 560, 608, 651, 724, 764, 817, 836, 854, 869, 886, 905, 945, 962, 983, 1009, 1027, 1065, 1087, 1097, 1111, 1145, 1157, 1207, 1209, 1222, 1238, 1267, 1271, 1286, 1313, 1335, 1344, 1367, 1376, 1383, 1391, 1403, 1433, 1457, 1466, 1478, 1488, 1493, 1503, 1513, 1518, 1519, 1674, 2945, 2974, 3020, 3030, 3035, 3042, 3068, 3088, 3090, 3101, 3113, 3167, 3194, 3257, 3490, 3542, 3867
Zero-point energy: 7.096 eV
Entropy at 298.15 K (vibrations below 60 cm^-1 counted as 60): 455.9 J/(mol K)
Rotational constants (GHz): 1.604, 0.545, 0.453

## C=CN1CCO[C@H]1C(=O)Oc1cccc2c(F)cccc12, C16H14FNO3

35
C=CN1CCO[C@H]1C(=O)Oc1cccc2c(F)cccc12 C16H14FNO3
C 0.44 -0.80 -1.27
H 4.04 1.93 1.39
H -0.42 2.94 0.31
H -3.33 -3.01 -2.75
H 1.99 2.87 0.30
C 2.49 0.64 2.04
C -0.95 -1.08 -1.21
O -0.52 2.43 2.31
H 2.24 -0.32 2.49
H -4.77 -1.86 -1.10
C -1.81 -0.45 -0.29
H 0.88 -0.09 -0.59
C 1.51 2.76 1.27
C 0.12 1.19 2.36
C -0.66 -2.64 -3.03
C 3.77 1.00 1.86
O -1.28 0.52 0.56
H -0.09 4.24 1.49
O -0.59 -1.08 2.00
H 0.26 0.89 3.40
N 1.38 1.37 1.64
F -1.20 -3.53 -3.88
C -3.71 -1.65 -1.14
H 2.09 3.32 2.02
C 0.68 -2.38 -3.09
C -2.91 -2.29 -2.06
H 4.55 0.33 2.17
H 2.29 -1.24 -2.23
C -3.15 -0.71 -0.24
C -1.53 -2.01 -2.11
H -3.77 -0.21 0.48
C 1.23 -1.45 -2.19
C 0.06 3.19 1.26
C -0.64 0.07 1.65
H 1.29 -2.90 -3.82

Vibrational wavenumbers, cm⁻¹: 22, 27, 46, 57, 71, 106, 130, 157, 171, 175, 236, 240, 247, 261, 301, 307, 359, 425, 458, 471, 495, 508, 521, 530, 559, 595, 625, 638, 654, 689, 702, 742, 749, 775, 796, 801, 829, 832, 877, 892, 893, 909, 928, 939, 964, 973, 991, 994, 1000, 1004, 1051, 1070, 1081, 1141, 1160, 1170, 1179, 1182, 1197, 1229, 1233, 1256, 1270, 1280, 1290, 1320, 1324, 1363, 1367, 1370, 1380, 1404, 1417, 1443, 1455, 1465, 1505, 1519, 1529, 1550, 1630, 1651, 1684, 1688, 1816, 3003, 3059, 3063, 3092, 3148, 3170, 3182, 3188, 3196, 3203, 3211, 3218, 3220, 3268
Zero-point energy: 7.412 eV
Entropy at 298.15 K (vibrations below 60 cm^-1 counted as 60): 565.2 J/(mol K)
Rotational constants (GHz): 0.579, 0.205, 0.169

## C=CN1CCc2c1cc(C(=O)O)nc2N(C)C, C12H15N3O2

32
C=CN1CCc2c1cc(C(=O)O)nc2N(C)C C12H15N3O2
H -0.34 0.36 -3.21
H -3.29 -1.80 2.51
H -0.83 -3.18 1.66
H -1.07 -2.86 -0.06
C 0.90 2.25 2.78
H -2.45 -3.27 0.95
H 1.98 2.25 0.32
H 1.69 1.06 -4.52
C 0.57 1.33 1.63
H -2.74 -0.12 2.61
O 0.17 2.02 3.87
O 1.73 3.12 2.72
H -1.77 -1.42 3.34
C -2.42 -1.16 2.49
H 0.09 -2.13 -1.56
C -1.51 -2.73 0.92
H 2.64 2.11 -1.78
C 2.08 1.49 -2.48
N -1.76 -1.33 1.21
H 0.91 -0.88 -3.39
C -0.13 -0.37 -0.34
N 1.27 0.55 -1.88
C 1.24 1.48 0.43
C 2.22 1.66 -3.80
C -0.73 -0.43 0.92
C 0.85 0.60 -0.57
H -1.42 -1.27 -1.84
C -0.36 -1.14 -1.61
C 0.36 -0.28 -2.67
H 2.91 2.41 -4.17
N -0.38 0.43 1.89
H -0.41 1.27 3.64

Vibrational wavenumbers, cm⁻¹: 52, 65, 71, 89, 122, 134, 145, 159, 176, 202, 247, 260, 266, 282, 313, 337, 356, 369, 383, 500, 553, 566, 610, 619, 663, 677, 689, 697, 760, 767, 788, 798, 835, 841, 872, 898, 934, 987, 992, 1027, 1048, 1072, 1081, 1107, 1123, 1140, 1175, 1191, 1215, 1235, 1249, 1265, 1286, 1320, 1322, 1342, 1358, 1382, 1407, 1427, 1449, 1457, 1474, 1490, 1491, 1497, 1505, 1510, 1519, 1533, 1546, 1625, 1639, 1689, 1833, 2989, 3003, 3012, 3042, 3096, 3099, 3100, 3108, 3153, 3175, 3182, 3206, 3236, 3271, 3581
Zero-point energy: 7.151 eV
Entropy at 298.15 K (vibrations below 60 cm^-1 counted as 60): 530.5 J/(mol K)
Rotational constants (GHz): 0.568, 0.400, 0.240

## C=CN1CN[C@](C)(Cl)[C@@]1(NN)C(=O)O, C7H13ClN4O2

27
C=CN1CN[C@](C)(Cl)[C@@]1(NN)C(=O)O C7H13ClN4O2
H -0.99 -0.26 2.49
C -0.11 -1.65 -0.25
C -0.76 -2.40 -1.38
H 2.21 1.51 -2.34
H 0.57 -1.10 2.43
C -1.17 0.51 -1.06
N -0.82 -1.73 1.00
O -2.25 0.15 -0.69
H 0.11 2.35 0.40
H -0.09 3.22 2.63
H -0.05 1.73 -1.97
C 0.13 -0.12 -0.47
N 0.28 0.33 0.91
Cl 1.52 -2.44 0.04
N 1.27 0.08 -1.34
H 2.05 -0.42 -0.94
C -0.24 -0.69 1.83
N 1.59 1.46 -1.54
C 0.13 1.67 1.25
C 0.02 2.16 2.49
H 0.06 1.53 3.37
H 2.09 1.84 -0.74
H -0.19 -2.25 -2.30
H -1.78 -2.04 -1.53
H -0.79 -3.46 -1.14
O -1.02 1.51 -1.92
H -1.78 -1.47 0.78

Vibrational wavenumbers, cm⁻¹: 57, 81, 94, 155, 160, 178, 198, 222, 250, 256, 273, 316, 332, 351, 390, 392, 401, 440, 472, 546, 551, 632, 664, 676, 688, 748, 761, 827, 839, 867, 932, 951, 957, 979, 998, 1029, 1072, 1078, 1096, 1116, 1155, 1187, 1218, 1232, 1256, 1277, 1298, 1316, 1324, 1359, 1396, 1419, 1466, 1482, 1496, 1500, 1512, 1526, 1530, 1667, 1679, 1806, 3056, 3066, 3105, 3154, 3159, 3171, 3182, 3268, 3281, 3454, 3500, 3513, 3575
Zero-point energy: 5.989 eV
Entropy at 298.15 K (vibrations below 60 cm^-1 counted as 60): 482.1 J/(mol K)
Rotational constants (GHz): 0.779, 0.598, 0.536

## C=CN1CN[C@H]2[C@H]1CCN([C@@H](C)S[C@@H]1CCCCS1)[C@@H]2C(=O)OC, C17H29N3O2S2

53
C=CN1CN[C@H]2[C@H]1CCN([C@@H](C)S[C@@H]1CCCCS1)[C@@H]2C(=O)OC C17H29N3O2S2
C -1.26 2.40 -2.79
H 1.02 -1.88 2.61
H -2.82 0.20 0.70
H -1.65 0.42 -5.63
C 1.18 -2.03 1.53
H 3.85 -1.87 0.06
H -1.33 2.01 2.65
H -0.43 -3.48 1.31
C 1.20 3.96 1.02
H 0.52 4.21 0.20
H 3.33 0.23 0.80
C 1.83 -4.51 2.91
C -0.11 -2.52 0.91
H 0.01 1.11 -3.94
C 0.92 1.67 0.69
H 0.02 -2.63 -0.17
H -1.36 -1.49 2.31
C -1.62 1.38 -1.72
H 2.16 -5.38 3.45
H 0.79 -4.22 3.02
H -3.08 1.87 2.45
H 4.33 -1.97 1.77
C -1.95 0.78 0.97
H -0.41 2.99 -2.42
C 2.69 -3.86 2.11
H 2.22 3.94 0.66
C -1.99 0.86 -4.69
H -2.10 3.08 -2.93
H -3.20 -0.86 -4.17
C -0.88 1.73 -4.11
S -1.92 2.21 -0.16
H -2.87 1.48 -4.91
O 0.84 2.68 1.56
C -1.17 -1.47 1.22
C 3.49 -1.79 1.09
H -1.56 -0.90 -3.52
N 2.41 -2.76 1.32
H 1.09 4.66 1.84
H -2.10 -1.72 0.72
H 3.71 -4.21 2.03
C 1.51 -0.70 0.90
H -0.78 0.69 -1.56
H 1.44 -0.80 -0.19
S -3.07 0.40 -2.19
C 0.48 0.35 1.30
H -2.16 0.51 3.10
N 2.87 -0.49 1.35
N -0.81 -0.11 0.77
H 0.48 0.46 2.39
H -0.60 2.50 -4.83
C -2.13 1.33 2.38
O 1.38 1.78 -0.43
C -2.41 -0.25 -3.74

Vibrational wavenumbers, cm⁻¹: 22, 29, 35, 48, 58, 73, 101, 106, 117, 131, 144, 156, 172, 175, 202, 204, 213, 219, 227, 234, 244, 267, 273, 314, 324, 340, 368, 370, 396, 403, 417, 422, 444, 474, 498, 520, 550, 567, 628, 657, 677, 692, 697, 717, 736, 758, 800, 814, 832, 833, 842, 851, 897, 900, 934, 944, 960, 972, 979, 981, 993, 997, 1028, 1041, 1046, 1070, 1076, 1079, 1094, 1100, 1103, 1119, 1126, 1140, 1145, 1151, 1173, 1183, 1192, 1196, 1207, 1211, 1215, 1222, 1237, 1248, 1254, 1278, 1288, 1290, 1297, 1298, 1308, 1318, 1332, 1342, 1358, 1375, 1378, 1380, 1384, 1392, 1393, 1406, 1410, 1418, 1429, 1432, 1456, 1468, 1468, 1475, 1478, 1486, 1495, 1495, 1498, 1500, 1505, 1506, 1512, 1549, 1680, 1777, 2937, 2950, 2977, 2987, 3004, 3022, 3028, 3029, 3034, 3044, 3059, 3061, 3062, 3074, 3074, 3076, 3079, 3086, 3091, 3104, 3112, 3120, 3137, 3145, 3168, 3178, 3179, 3267, 3521
Zero-point energy: 12.464 eV
Entropy at 298.15 K (vibrations below 60 cm^-1 counted as 60): 693.0 J/(mol K)
Rotational constants (GHz): 0.299, 0.141, 0.126